**Reaction enthalpies from bond strengths (calculated, gas phase, 298.15 K, bond dissociation enthalpies in kJ/mol, ±2 kJ/mol)**

O=C1C([SiH3])CCC1C(F)(F)F + CCl -> C + O=C1C([SiH3])CC(Cl)C1C(F)(F)F: ΔH -17.4 kJ/mol
  broken: H-C in O=C1C([SiH3])CCC1C(F)(F)F 414.9, C-Cl in CCl 349.7
  formed: H-C in C 438.0, C-Cl in O=C1C([SiH3])CC(Cl)C1C(F)(F)F 344.0